Distorted molecules: calculated positions (Å) and forces (eV/Å, ±0.009); atoms in the order of the SMILES, hydrogens last

## [SiH3]C/C=C\c1ccncc1

Energy above the relaxed shape: 0.266 eV

21
positions, forces
Si -0.681 -3.017 -0.717 0.025 -0.010 -0.021
C -1.391 -1.282 -0.862 0.161 0.202 0.087
C -0.560 -0.408 -1.743 1.281 1.541 -0.391
C 0.286 0.646 -1.447 -3.135 -3.797 4.271
C 0.505 1.094 -0.022 0.242 0.287 -1.137
C 0.619 2.466 0.206 -0.019 0.011 0.096
C 0.849 2.931 1.492 -0.023 0.072 0.022
N 0.988 2.137 2.557 0.019 -0.011 0.018
C 0.903 0.824 2.333 -0.049 0.047 -0.026
C 0.669 0.260 1.085 -0.056 -0.119 -0.217
H 0.635 -2.974 -0.050 0.000 0.002 0.008
H -1.593 -3.874 0.066 -0.005 0.006 0.002
H -0.511 -3.596 -2.064 -0.002 0.003 0.002
H -1.511 -0.858 0.135 0.000 -0.009 0.007
H -2.388 -1.386 -1.297 0.012 0.023 -0.022
H -0.638 -0.611 -2.806 -0.114 -0.122 -0.030
H 0.728 1.163 -2.176 1.618 1.888 -2.715
H 0.518 3.166 -0.614 0.014 0.000 0.027
H 0.927 3.995 1.679 0.007 -0.006 0.011
H 1.033 0.186 3.198 0.004 -0.008 0.000
H 0.651 -0.815 0.979 0.021 0.001 0.008

## Cc1ccc(/C=N/OC(=O)CF)cc1

Energy above the relaxed shape: 9.001 eV

24
positions, forces
C -2.888 1.785 2.785 -6.759 -7.654 -1.704
C -2.227 1.267 1.618 6.734 -4.605 -2.481
C -2.600 1.198 0.121 3.927 -0.811 6.378
C -1.830 0.818 -0.875 4.794 -3.898 2.948
C -0.547 0.038 -0.530 -3.872 4.137 5.558
C 0.286 -0.221 -1.498 4.311 -4.780 -7.189
N 1.506 -0.831 -1.443 -4.574 3.591 3.186
O 1.737 -1.270 -2.619 5.080 -2.438 -1.644
C 3.329 -1.803 -2.476 -5.221 1.701 -5.092
O 3.604 -2.136 -3.598 1.593 0.016 3.455
C 3.794 -1.686 -1.070 -3.020 -2.578 3.586
F 4.800 -2.533 -1.112 3.383 -0.936 0.404
C -0.042 0.010 0.791 -5.995 3.667 2.584
C -0.854 0.696 1.968 -0.904 -0.682 -4.512
H -4.029 1.689 2.370 1.839 0.346 1.550
H -2.745 2.693 2.624 1.339 8.467 1.075
H -2.864 1.114 3.653 0.578 1.224 -0.017
H -3.389 1.687 -0.089 -5.914 3.205 -1.388
H -2.084 0.841 -1.855 -0.841 0.291 -2.744
H -0.161 -0.470 -2.549 0.577 1.200 1.565
H 2.909 -2.514 -0.205 1.751 2.813 -2.674
H 3.977 -0.762 -0.429 -0.391 -1.019 -1.688
H 0.922 -0.095 1.083 2.840 -1.206 0.127
H -0.308 0.769 2.963 -1.253 -0.050 -1.287